Computed acidities (isolated molecules, 298.15 K, ±2 kJ/mol)

NCc1ccc(-c2ccccc2)cn1

ion formed: atom; deprotonation enthalpy (kJ/mol)
- [NH-]Cc1ccc(-c2ccccc2)cn1: N; 1622

NCc1ccc(-c2ccccc2)nc1

- [NH-]Cc1ccc(-c2ccccc2)nc1: N; 1604

NCc1ccc(Br)nc1

- [NH-]Cc1ccc(Br)nc1: N; 1589